Reaction energies (computed, isolated molecules, 298.15 K, from a machine-learned potential, ±0.03 eV)

reaction: type | heat of reaction (eV)
CC(=O)OCCCl + dimethyl ether (COC) -> COCC(=O)OCCCl + methane (C): reverse of the exchange of groups with methane | -0.079
COCC(=O)OCCO + hydrogen chloride (Cl) -> COCC(=O)OCCCl + water (O): reverse of the exchange of chlorine for hydroxyl | -0.199
COCC(=O)OCC(Cl)Cl + hydrogen chloride (Cl) -> COCC(=O)OCCCl + chlorine (ClCl): reverse of the chlorination of a saturated carbon | 1.152
COC(Cl)C(=O)OCCCl + hydrogen chloride (Cl) -> COCC(=O)OCCCl + chlorine (ClCl): reverse of the chlorination of a saturated carbon | 1.231
COCC(=O)O + OCCCl -> COCC(=O)OCCCl + water (O): reverse of the hydrolysis of the C(=O)-O bond | -0.104
C=COC(=O)COC + hydrogen chloride (Cl) -> COCC(=O)OCCCl: reverse of the loss of hydrogen chloride | -0.591
CCOC + O=COCCCl -> COCC(=O)OCCCl + methane (C): reverse of the exchange of groups with methane | -0.272
COC(Cl)C(=O)OCCN + hydrogen chloride (Cl) -> COCC(=O)OCCN + chlorine (ClCl): reverse of the chlorination of a saturated carbon | 1.290
CCOC(=O)COC + methylamine (CN) -> COCC(=O)OCCN + methane (C): reverse of the exchange of groups with methane | -0.193
CC(=O)OCCN + dimethyl ether (COC) -> COCC(=O)OCCN + methane (C): reverse of the exchange of groups with methane | -0.076
COCC(=O)O + ethanolamine (NCCO) -> COCC(=O)OCCN + water (O): reverse of the hydrolysis of the C(=O)-O bond | -0.114
COCC(=O)OCC(N)Cl + hydrogen chloride (Cl) -> COCC(=O)OCCN + chlorine (ClCl): reverse of the chlorination of a saturated carbon | 1.454
CCOC(=O)COC + methanol (CO) -> COCC(=O)OCCO + methane (C): reverse of the exchange of groups with methane | -0.243
COCC(=O)O + ethylene glycol (OCCO) -> COCC(=O)OCCO + water (O): reverse of the hydrolysis of the C(=O)-O bond | -0.163
CCOC + O=COCCO -> COCC(=O)OCCO + methane (C): reverse of the exchange of groups with methane | -0.267
COCC(=O)OCC=O + hydrogen ([H][H]) -> COCC(=O)OCCO: reverse of the loss of hydrogen from the alcohol | -0.857
C=COC(=O)COC + water (O) -> COCC(=O)OCCO: reverse of the loss of water | -0.392
COCC(=O)OCC(O)Cl + hydrogen chloride (Cl) -> COCC(=O)OCCO + chlorine (ClCl): reverse of the chlorination of a saturated carbon | 1.459
O=C(COCCl)OCCO + hydrogen chloride (Cl) -> COCC(=O)OCCO + chlorine (ClCl): reverse of the chlorination of a saturated carbon | 1.393
COCC(=O)OCC(Cl)c1ccccc1 + hydrogen chloride (Cl) -> COCC(=O)OCCc1ccccc1 + chlorine (ClCl): reverse of the chlorination of a saturated carbon | 1.263
COCC(=O)OC(Cl)Cc1ccccc1 + hydrogen chloride (Cl) -> COCC(=O)OCCc1ccccc1 + chlorine (ClCl): reverse of the chlorination of a saturated carbon | 1.337
CCOC(=O)COC + toluene (Cc1ccccc1) -> COCC(=O)OCCc1ccccc1 + methane (C): reverse of the exchange of groups with methane | -0.120
CC(=O)OCCc1ccccc1 + dimethyl ether (COC) -> COCC(=O)OCCc1ccccc1 + methane (C): reverse of the exchange of groups with methane | -0.083
COCC(=O)OCCc1cccc([N+](=O)[O-])c1 + water (O) -> COCC(=O)OCCc1ccccc1 + nitric acid (O[N+](=O)[O-]): reverse of the nitration of the aromatic ring with nitric acid | 1.330
COCC(=O)OCCc1ccc([N+](=O)[O-])cc1 + water (O) -> COCC(=O)OCCc1ccccc1 + nitric acid (O[N+](=O)[O-]): reverse of the nitration of the aromatic ring with nitric acid | 1.327
COCC(=O)OCCc1ccccc1Cl + hydrogen chloride (Cl) -> COCC(=O)OCCc1ccccc1 + chlorine (ClCl): reverse of the chlorination of the aromatic ring | 1.299
COCC(=O)OCCc1ccc(Cl)cc1 + hydrogen chloride (Cl) -> COCC(=O)OCCc1ccccc1 + chlorine (ClCl): reverse of the chlorination of the aromatic ring | 1.274
O=C(COCCl)OCF + hydrogen chloride (Cl) -> COCC(=O)OCF + chlorine (ClCl): reverse of the chlorination of a saturated carbon | 1.388
COC(Cl)C(=O)OCF + hydrogen chloride (Cl) -> COCC(=O)OCF + chlorine (ClCl): reverse of the chlorination of a saturated carbon | 1.201
CC(=O)OCF + dimethyl ether (COC) -> COCC(=O)OCF + methane (C): reverse of the exchange of groups with methane | -0.076
COCC(=O)O + OCF -> COCC(=O)OCF + water (O): reverse of the hydrolysis of the C(=O)-O bond | 0.003
CCOC + O=COCF -> COCC(=O)OCF + methane (C): reverse of the exchange of groups with methane | -0.285
CC(=O)NCO + COCC(=O)O -> COCC(=O)OCNC(C)=O + water (O): reverse of the hydrolysis of the C(=O)-O bond | -0.115
CC(=O)NCOC(=O)COCCl + hydrogen chloride (Cl) -> COCC(=O)OCNC(C)=O + chlorine (ClCl): reverse of the chlorination of a saturated carbon | 1.399
CC(=O)NCOC=O + CCOC -> COCC(=O)OCNC(C)=O + methane (C): reverse of the exchange of groups with methane | -0.273
acetic acid (CC(=O)O) + COCC(=O)OCN -> COCC(=O)OCNC(C)=O + water (O): reverse of the hydrolysis of the C(=O)-N bond | -0.181
COCC(=O)OC(Cl)NC(C)=O + hydrogen chloride (Cl) -> COCC(=O)OCNC(C)=O + chlorine (ClCl): reverse of the chlorination of a saturated carbon | 1.141
CC(=O)NCOC(C)=O + dimethyl ether (COC) -> COCC(=O)OCNC(C)=O + methane (C): reverse of the exchange of groups with methane | -0.075
CCOC + CS(=O)(=O)COC=O -> COCC(=O)OCS(C)(=O)=O + methane (C): reverse of the exchange of groups with methane | -0.300
CC(=O)OCS(C)(=O)=O + dimethyl ether (COC) -> COCC(=O)OCS(C)(=O)=O + methane (C): reverse of the exchange of groups with methane | -0.074
COCC(=O)O + CS(=O)(=O)CO -> COCC(=O)OCS(C)(=O)=O + water (O): reverse of the hydrolysis of the C(=O)-O bond | 0.019
COC(Cl)C(=O)OCS(C)(=O)=O + hydrogen chloride (Cl) -> COCC(=O)OCS(C)(=O)=O + chlorine (ClCl): reverse of the chlorination of a saturated carbon | 1.247
COCC(=O)OCS(=O)(=O)CCl + hydrogen chloride (Cl) -> COCC(=O)OCS(C)(=O)=O + chlorine (ClCl): reverse of the chlorination of a saturated carbon | 0.994
COC(Cl)C(=O)OC[N+](=O)[O-] + hydrogen chloride (Cl) -> COCC(=O)OC[N+](=O)[O-] + chlorine (ClCl): reverse of the chlorination of a saturated carbon | 1.209
COCC(=O)OC(Cl)[N+](=O)[O-] + hydrogen chloride (Cl) -> COCC(=O)OC[N+](=O)[O-] + chlorine (ClCl): reverse of the chlorination of a saturated carbon | 0.987
CCOC + O=COC[N+](=O)[O-] -> COCC(=O)OC[N+](=O)[O-] + methane (C): reverse of the exchange of groups with methane | -0.313
COCC(=O)OCN + 2 water (O) -> COCC(=O)OC[N+](=O)[O-] + 3 hydrogen ([H][H]): reverse of the reduction of the nitro group with hydrogen | 4.790
COCC(=O)O + O=[N+]([O-])CO -> COCC(=O)OC[N+](=O)[O-] + water (O): reverse of the hydrolysis of the C(=O)-O bond | -0.010
CC(=O)OC[N+](=O)[O-] + dimethyl ether (COC) -> COCC(=O)OC[N+](=O)[O-] + methane (C): reverse of the exchange of groups with methane | -0.072